# Calculated electron affinities of radicals (gas phase, 298.15 K, machine-learned potential, ±1.9 kJ/mol)

radical: anion; electron affinity (kJ/mol)
C#CCC=C[NH]: C#CCC=C[NH-]; 126.2
[C]#CCC=CN(C)C: [C-]#CCC=CN(C)C; 281.0
[C]#CCC=CC: [C-]#CCC=CC; 282.6
[C]#CCC=CC1CC1: [C-]#CCC=CC1CC1; 286.5
[C]#CCC=C[Si](C)(C)C: [C-]#CCC=C[Si](C)(C)C; 290.3
C#CCC=CC([NH])=O: C#CCC=CC([NH-])=O; 290.8
[C]#CCC=CN: [C-]#CCC=CN; 297.5
[C]#CCC=COc1ccccc1: [C-]#CCC=COc1ccccc1; 304.0
[C]#CCC=Cc1ccc(F)cc1: [C-]#CCC=Cc1ccc(F)cc1; 304.4
[C]#CCC=CCl: [C-]#CCC=CCl; 310.0
[C]#CCC=CC(=O)O: [C-]#CCC=CC(=O)O; 312.5
[C]#CCC=CC(N)=O: [C-]#CCC=CC(N)=O; 331.1
[C]#CCC=CC#N: [C-]#CCC=CC#N; 334.6
[C]#CCC=C[N+](=O)[O-]: [C-]#CCC=C[N+](=O)[O-]; 337.0
C#CCC=CC([O])=O: C#CCC=CC(=O)[O-]; 340.9